# Isomers (computed, gas phase, 298.15 K, machine-learned potential, ±1.1 kJ/mol)

## C12H15N3O2

isomer,relative enthalpy (kJ/mol)
O=C(Oc1cccnn1)[C@H]1C[C@@H]2CCNC[C@H]21,31.3
O=C(Oc1cccnn1)[C@H]1C[C@@H]2CCNC[C@@H]21,0.0
O=C(Oc1cccnn1)[C@H]1C[C@H]2CCNC[C@@H]21,27.9
O=C(Oc1cccnn1)[C@H]1C[C@H]2CCNC[C@H]21,3.4

## C10H20ClN6O2P

isomer,relative enthalpy (kJ/mol)
CN[C@H](NN)[C@H](C)c1nonc1[P@@](C)[C@H](Cl)NC(C)=O,0.0
CN[C@H](NN)[C@H](C)c1nonc1[P@](C)[C@@H](Cl)NC(C)=O,14.8
CN[C@H](NN)[C@@H](C)c1nonc1[P@](C)[C@H](Cl)NC(C)=O,10.2
CN[C@H](NN)[C@H](C)c1nonc1[P@@](C)[C@@H](Cl)NC(C)=O,20.9

## C12H14OS

isomer,relative enthalpy (kJ/mol)
O=C1CC[C@H](S)C[C@@H]1c1ccccc1,0.0
O=C1CC[C@H](S)C[C@H]1c1ccccc1,1.3

## C7H9NO

isomer,relative enthalpy (kJ/mol)
CC#C[C@H]1C[C@H]1C(N)=O,10.1
CC#C[C@H]1C[C@@H]1C(N)=O,0.0